**Isomers, computed (isolated molecules, 298.15 K)**

C13H25BO4 (±0.3 kcal/mol):

isomer	enthalpy above the lowest of these (kcal/mol)
CO[C@]12CCCCC[C@H](B(O)O)[C@@H]1CCCOC2	3.7
CO[C@]12CCCCC[C@H](B(O)O)[C@H]1CCCOC2	4.9
CO[C@]12CCCCC[C@@H](B(O)O)[C@H]1CCCOC2	9.0
CO[C@]12CCCCC[C@@H](B(O)O)[C@@H]1CCCOC2	0.0

C5H7F3O3S2 (±0.6 kcal/mol):

isomer	enthalpy above the lowest of these (kcal/mol)
CS(=O)(=O)CC(=O)SCC(F)(F)F	17.6
CC(=O)OCSSCOC(F)(F)F	9.6
C[S@](=O)CSC(=O)COC(F)(F)F	34.5
O=C(O)CCSSCOC(F)(F)F	0.0

C8H6F2N2O (±0.6 kcal/mol):

isomer	enthalpy above the lowest of these (kcal/mol)
N#Cc1ncccc1C(F)(F)CO	0.0
N#CC(F)(F)c1cccc(NO)c1	36.7
C#Cc1cnc(C(F)(F)C(C)=O)[nH]1	28.7